A relaxed molecule, calculated positions (Å). Atoms in no particular order

atom  x (Å)   y (Å)   z (Å)
C1    -1.016  0.918   0.207
H2    3.356   -3.300  -2.634
H3    -1.942  3.551   0.074
H4    3.764   -2.342  -1.250
C5    -2.441  2.957   0.840
C6    1.759   -2.387  -1.756
H7    -3.343  2.544   0.387
H8    -2.705  3.583   1.686
H9    -0.595  -1.584  -0.976
O10   0.912   -2.837  -2.506
H11   0.547   0.668   2.228
C12   -0.242  -0.272  0.767
H13   -0.914  -0.835  1.427
N14   3.082   -2.664  -1.908
C15   -1.540  1.839   1.285
H16   -0.363  1.498   -0.451
H17   -1.856  0.582   -0.407
C18   1.449   -1.489  -0.612
O19   0.892   0.157   1.489
O20   -1.238  1.688   2.453
C21   0.185   -1.173  -0.343
H22   2.252   -1.101  -0.001

Bonds of each atom but hydrogen, with their lengths:
C1: C12 1.526, C15 1.512, H16 1.094, H17 1.093
C5: H3 1.090, H7 1.091, H8 1.085, C15 1.503
C6: O10 1.218, N14 1.360, C18 1.487
O10: C6 1.218
C12: C1 1.526, H13 1.097, O19 1.411, C21 1.492
N14: H2 1.003, H4 1.001, C6 1.360
C15: C1 1.512, C5 1.503, O20 1.216
C18: C6 1.487, C21 1.330, H22 1.081
O19: H11 0.962, C12 1.411
O20: C15 1.216
C21: H9 1.085, C12 1.492, C18 1.330

Double bonds: C6=O10, C15=O20, C18=C21

SMILES: CC(=O)C[C@H](O)/C=C/C(N)=O

Atoms in the order of the SMILES: C5, C15, O20, C1, C12, O19, C21, C18, C6, N14, O10